A relaxed molecule, computed positions (Å). Atoms in no particular order

H1: at (-1.612, 0.753, 2.040)
H2: at (0.722, 0.345, 1.594)
C3: at (0.027, 0.337, 0.764)
H4: at (-1.850, 2.631, -1.011)
C5: at (3.664, 0.556, 1.159)
H6: at (4.368, 0.970, 1.837)
C7: at (2.866, 0.097, 0.383)
C8: at (-1.280, 0.569, 1.031)
C9: at (1.872, -2.007, -0.378)
H10: at (-3.102, 2.777, 0.265)
C11: at (1.906, -0.503, -0.553)
O12: at (-3.736, 0.067, 0.431)
S13: at (-2.522, 0.537, -0.166)
C14: at (-2.777, 2.228, -0.613)
H15: at (2.269, -0.289, -1.562)
H16: at (0.804, -3.787, -0.094)
C17: at (0.759, -2.713, -0.199)
H18: at (-3.555, 2.229, -1.374)
H19: at (2.838, -2.495, -0.420)
H20: at (-0.216, -2.248, -0.157)
H21: at (-0.045, -0.058, -1.200)
N22: at (0.602, 0.128, -0.444)
O23: at (-2.001, -0.125, -1.341)

Bonds of each atom but hydrogen, with their lengths:
C3: H2 1.083, C8 1.354, N22 1.354
C5: H6 1.061, C7 1.204
C7: C5 1.204, C11 1.469
C8: H1 1.078, C3 1.354, S13 1.725
C9: C11 1.515, C17 1.330, H19 1.083
C11: C7 1.469, C9 1.515, H15 1.093, N22 1.453
O12: S13 1.432
S13: C8 1.725, O12 1.432, C14 1.768, O23 1.446
C14: H4 1.086, H10 1.085, S13 1.768, H18 1.088
C17: C9 1.330, H16 1.080, H20 1.081
N22: C3 1.354, C11 1.453, H21 1.012
O23: S13 1.446

Double bonds: C3=C8, C9=C17, O12=S13, S13=O23
Triple bond: C5#C7

SMILES: C#C[C@@H](C=C)N/C=C\S(C)(=O)=O

Atoms in the order of the SMILES: C5, C7, C11, C9, C17, N22, C3, C8, S13, C14, O12, O23